Calculated conformers of CC(C)[C@@H]1CC[C@@H]([C@@H]2CO2)C1=O (gas phase, atoms numbered as in the SMILES, hydrogens last, ±0.004 eV)

| conformer | shape | ΔE (eV) |
| --- | --- | --- |
| 1 | C1-C2-C4-C5 -67°; C6-C7-C8-C9 142° | 0.000 |
| 2 | C1-C2-C4-C5 54°; C6-C7-C8-C9 150° | 0.027 |
| 3 | C1-C2-C4-C5 -164°; C6-C7-C8-C9 142° | 0.040 |
| 4 | C1-C2-C4-C5 61°; C6-C7-C8-C9 33° | 0.046 |
| 5 | C1-C2-C4-C5 -172°; C6-C7-C8-C9 150° | 0.070 |